Computed tautomers (isolated molecules, 298.15 K, from a machine-learned potential, ±2 kJ/mol)

tautomer A: tautomer B, ΔH (A to B) (kJ/mol), ΔG (A to B) (kJ/mol), B at equilibrium (%)
CS(=O)(=O)C(=O)CCC=O: CS(=O)(=O)C(O)=CCC=O, 32, 33, <1
CS(=O)(=O)C(=O)CCC=O: CS(=O)(=O)C(=O)CC=CO, 29, 32, <1
CS(=O)(=O)C(=O)CCC=O: CS(=O)(=O)C(O)=CC=CO, 43, 48, <1
CS(=O)C(=O)CCC(=O)B(O)O: CS(=O)C(=O)CC=C(O)B(O)O, 27, 25, <1
CS(=O)C(=O)CCC(=O)B(O)O: CS(=O)C(O)=CC=C(O)B(O)O, 32, 33, <1
CS(=O)C(=O)CCC(=O)B(O)O: CS(=O)C(O)=CCC(=O)B(O)O, 39, 43, <1
CS(=O)C(=O)CCC(=O)C1CO1: CS(=O)C(O)=CCC(=O)C1CO1, 39, 38, <1
CS(=O)C(=O)CCC(=O)C1CO1: CS(=O)C(O)=CCC(O)=C1CO1, 131, 131, <1
CS(=O)C(=O)CCC(=O)C1CO1: CS(=O)C(O)=CC=C(O)C1CO1, 50, 51, <1
CS(=O)C(=O)CCC(=O)C1CO1: CS(=O)C(=O)CC=C(O)C1CO1, 27, 30, <1
CS(=O)C(=O)CCC(=O)Oc1ccccc1: CS(=O)C(O)=CC=C(O)Oc1ccccc1, 111, 116, <1
CS(=O)C(=O)CCC(=O)Oc1ccccc1: CS(=O)C(=O)CC=C(O)Oc1ccccc1, 78, 83, <1
CS(=O)C(=O)CCC(=O)Oc1ccccc1: CS(=O)C(O)=CCC(=O)Oc1ccccc1, 38, 38, <1